Calculated bond strengths (gas phase, 298.15 K, machine-learned potential, ±1.9 kJ/mol):

**NCc1nc(S)co1**

bond: radicals formed; bond dissociation enthalpy (kJ/mol)
- C-H: NCc1nc(S)[c]o1 + [H]; 510.2
- C-C: [CH2]N + Sc1co[c]n1; 440.3
- N-H: [NH]Cc1nc(S)co1 + [H]; 423.0
- C-S: NCc1n[c]co1 + [SH]; 390.2
- C-H: N[CH]c1nc(S)co1 + [H]; 330.1
- S-H: NCc1nc([S])co1 + [H]; 328.1
- C-N: [NH2] + [CH2]c1nc(S)co1; 306.0

**NCc1nc([N+](=O)[O-])co1**

- C-H: NCc1nc([N+](=O)[O-])[c]o1 + [H]; 516.1
- C-C: [CH2]N + O=[N+]([O-])c1co[c]n1; 449.8
- N-H: [NH]Cc1nc([N+](=O)[O-])co1 + [H]; 425.8
- C-H: N[CH]c1nc([N+](=O)[O-])co1 + [H]; 327.0
- C-N: [NH2] + [CH2]c1nc([N+](=O)[O-])co1; 311.4
- C-N: NCc1n[c]co1 + O=[N+][O-]; 311.3

**NCc1ncco1**

- C-H: NCc1nc[c]o1 + [H]; 506.4
- C-H: NCc1n[c]co1 + [H]; 497.8
- C-C: [CH2]N + [c]1ncco1; 440.4
- N-H: [NH]Cc1ncco1 + [H]; 422.1
- C-H: N[CH]c1ncco1 + [H]; 331.8
- C-N: [NH2] + [CH2]c1ncco1; 308.0